## Reaction thermochemistry, computed (isolated molecules, 298.15 K, ±2 to 5 kJ/mol)

reaction	type	reaction enthalpy (kJ/mol)
CCCC#CCN + ClCl ⇌ CCCC#CC(N)Cl + Cl	chlorination of a saturated carbon	-134
CCCC#CCN + C ⇌ C#CCCC + CCN	exchange of groups with methane	22
CCCC#CCN + C ⇌ CC + CCC#CCN	exchange of groups with methane	12
CCCC#CCN + ClCl ⇌ NCC#CCCCCl + Cl	chlorination of a saturated carbon	-122
CCCC#CCN + [H][H] ⇌ CCCC=CCN	hydrogenation of the C#C bond to C=C	-164
C#CC(O)CCOC + [H][H] ⇌ C=CC(O)CCOC	hydrogenation of the C#C bond to C=C	-176
C#CC(O)CCOC + ClCl ⇌ C#CC(O)C(Cl)COC + Cl	chlorination of a saturated carbon	-121
C#CC(O)CCOC + ClCl ⇌ C#CC(O)CCOCCl + Cl	chlorination of a saturated carbon	-131
C#CC(O)CCOC ⇌ C#CC(=O)CCOC + [H][H]	loss of hydrogen from the alcohol	74
C#CC(O)CCOC + C ⇌ C#C + COCCC(C)O	exchange of groups with methane	16
C#CC(O)CCOC + C ⇌ C#CC + COCCCO	exchange of groups with methane	13
C#CC(O)CCOC ⇌ C#CC=CCOC + O	loss of water	35
c1cc2nnc(CCC3CCCNC3)cc2cn1 + ClCl ⇌ ClC(Cc1cc2cnccc2nn1)C1CCCNC1 + Cl	chlorination of a saturated carbon	-133
c1cc2nnc(CCC3CCCNC3)cc2cn1 + ClCl ⇌ Clc1nccc2nnc(CCC3CCCNC3)cc12 + Cl	chlorination of the aromatic ring	-130
c1cc2nnc(CCC3CCCNC3)cc2cn1 + O[N+](=O)[O-] ⇌ O=[N+]([O-])c1nccc2nnc(CCC3CCCNC3)cc12 + O	nitration of the aromatic ring with nitric acid	-108
c1cc2nnc(CCC3CCCNC3)cc2cn1 + ClCl ⇌ Clc1c(CCC2CCCNC2)nnc2ccncc12 + Cl	chlorination of the aromatic ring	-121
c1cc2nnc(CCC3CCCNC3)cc2cn1 + ClCl ⇌ ClC(CC1CCCNC1)c1cc2cnccc2nn1 + Cl	chlorination of a saturated carbon	-119
c1cc2nnc(CCC3CCCNC3)cc2cn1 + C ⇌ CC1CCCNC1 + CCc1cc2cnccc2nn1	exchange of groups with methane	12
c1cc2nnc(CCC3CCCNC3)cc2cn1 + O[N+](=O)[O-] ⇌ O=[N+]([O-])c1cncc2cc(CCC3CCCNC3)nnc12 + O	nitration of the aromatic ring with nitric acid	-88
N#CCNC(=O)COO + C ⇌ CC#N + CNC(=O)COO	exchange of groups with methane	-6
N#CCNC(=O)COO + CSC ⇌ N#CCNC(=O)CO + CS(C)=O	oxidation of dimethyl sulfide by the hydroperoxide	-191
N#CCNC(=O)COO + C ⇌ CC(=O)NCC#N + COO	exchange of groups with methane	20
N#CCNC(=O)COO + ClCl ⇌ N#CC(Cl)NC(=O)COO + Cl	chlorination of a saturated carbon	-104
N#CCNC(=O)COO + ClCl ⇌ N#CCNC(=O)C(Cl)OO + Cl	chlorination of a saturated carbon	-116
N#CCNC(=O)COO + [H][H] ⇌ N#CCNC(=O)CO + O	reduction of the hydroperoxide with hydrogen	-318
N#CCNC(=O)COO + O ⇌ NC(=O)CNC(=O)COO	addition of water to the C≡N bond	-102
N#CCNC(=O)COO ⇌ N#CCNC(=O)C=O + O	loss of water from the hydroperoxide	-228
CC(C)(C)c1cccc(B(O)O)c1NC(=O)c1nnon1 + C ⇌ CC(C)(C)c1cccc(B(O)O)c1NC=O + Cc1nnon1	exchange of groups with methane	9
CC(C)(C)c1cccc(B(O)O)c1NC(=O)c1nnon1 + C ⇌ CC + CC(C)c1cccc(B(O)O)c1NC(=O)c1nnon1	exchange of groups with methane	9
CC(C)(C)c1cccc(B(O)O)c1NC(=O)c1nnon1 + O ⇌ CC(C)(C)c1cccc(B(O)O)c1N + O=C(O)c1nnon1	hydrolysis of the C(=O)-N bond	36
CC(C)(C)c1cccc(B(O)O)c1NC(=O)c1nnon1 + ClCl ⇌ CC(C)(C)c1ccc(Cl)c(B(O)O)c1NC(=O)c1nnon1 + Cl	chlorination of the aromatic ring	-102
CC(C)(C)c1cccc(B(O)O)c1NC(=O)c1nnon1 + O[N+](=O)[O-] ⇌ CC(C)(C)c1cc([N+](=O)[O-])cc(B(O)O)c1NC(=O)c1nnon1 + O	nitration of the aromatic ring with nitric acid	-108
CC(C)(C)c1cccc(B(O)O)c1NC(=O)c1nnon1 + O[N+](=O)[O-] ⇌ CC(C)(C)c1c([N+](=O)[O-])ccc(B(O)O)c1NC(=O)c1nnon1 + O	nitration of the aromatic ring with nitric acid	-83
CC(C)(C)c1cccc(B(O)O)c1NC(=O)c1nnon1 + ClCl ⇌ CC(C)(CCl)c1cccc(B(O)O)c1NC(=O)c1nnon1 + Cl	chlorination of a saturated carbon	-102
CC(C)(C)c1cccc(B(O)O)c1NC(=O)c1nnon1 + ClCl ⇌ CC(C)(C)c1c(Cl)ccc(B(O)O)c1NC(=O)c1nnon1 + Cl	chlorination of the aromatic ring	-75
CN1CCN(N)CC1 + ClCl ⇌ NN1CCN(CCl)CC1 + Cl	chlorination of a saturated carbon	-132
CN1CCN(N)CC1 + ClCl ⇌ CN1CCN(N)CC1Cl + Cl	chlorination of a saturated carbon	-144
CC1CCN(c2ccccc2)CC1 + ClCl ⇌ CC1CCN(c2cccc(Cl)c2)CC1 + Cl	chlorination of the aromatic ring	-105
CC1CCN(c2ccccc2)CC1 + O[N+](=O)[O-] ⇌ CC1CCN(c2ccccc2[N+](=O)[O-])CC1 + O	nitration of the aromatic ring with nitric acid	-109
CC1CCN(c2ccccc2)CC1 + O[N+](=O)[O-] ⇌ CC1CCN(c2cccc([N+](=O)[O-])c2)CC1 + O	nitration of the aromatic ring with nitric acid	-133
CC1CCN(c2ccccc2)CC1 + ClCl ⇌ CC1(Cl)CCN(c2ccccc2)CC1 + Cl	chlorination of a saturated carbon	-118
CC1CCN(c2ccccc2)CC1 + ClCl ⇌ CC1CCN(c2ccc(Cl)cc2)CC1 + Cl	chlorination of the aromatic ring	-123
CC1CCN(c2ccccc2)CC1 + ClCl ⇌ ClCC1CCN(c2ccccc2)CC1 + Cl	chlorination of a saturated carbon	-120
COOCC=CCF + Br ⇌ COOCCC(Br)CF	addition of hydrogen bromide to the C=C bond	-80
COOCC=CCF + C=CC=C ⇌ COOCC1CC=CCC1CF	Diels-Alder reaction with 1,3-butadiene	-170
COOCC=CCF + Cl ⇌ COOCC(Cl)CCF	addition of hydrogen chloride to the C=C bond	-69
COOCC=CCF + Cl ⇌ COOCCC(Cl)CF	addition of hydrogen chloride to the C=C bond	-67
COOCC=CCF + C ⇌ CC=CCF + COOC	exchange of groups with methane	18
COOCC=CCF + ClCl ⇌ COOC(Cl)C=CCF + Cl	chlorination of a saturated carbon	-133
COOCC=CCF + [H][H] ⇌ COOCCCCF	hydrogenation of the C=C bond	-128
COOCC=CCF + C ⇌ CC=CCOOC + CF	exchange of groups with methane	17